Calculated geometry and vibrations (gas phase, Å, at the energy minimum):

**CC[Si](C)(C)[C@@H]1CN[C@@H]2CN[C@H](CC(=O)c3ccccc3)[C@H]12, C18H28N2OSi**

Harmonic vibrations (cm^-1): 17, 22, 29, 54, 60, 65, 78, 101, 120, 143, 148, 154, 157, 173, 192, 198, 220, 230, 235, 263, 265, 298, 331, 360, 382, 400, 408, 425, 449, 488, 551, 572, 597, 620, 624, 642, 662, 668, 690, 692, 702, 708, 754, 765, 777, 787, 796, 820, 830, 844, 856, 865, 868, 910, 944, 952, 972, 976, 985, 986, 999, 1007, 1009, 1015, 1018, 1024, 1037, 1043, 1050, 1080, 1091, 1103, 1121, 1135, 1158, 1175, 1196, 1204, 1218, 1220, 1240, 1243, 1256, 1268, 1272, 1274, 1284, 1286, 1292, 1307, 1330, 1345, 1346, 1355, 1361, 1380, 1390, 1401, 1415, 1438, 1445, 1454, 1458, 1465, 1466, 1472, 1481, 1483, 1509, 1516, 1528, 1529, 1536, 1629, 1648, 1735, 2962, 3004, 3013, 3016, 3021, 3023, 3030, 3033, 3044, 3054, 3062, 3064, 3078, 3083, 3097, 3100, 3102, 3103, 3108, 3109, 3115, 3182, 3190, 3198, 3206, 3211, 3558, 3574
Zero-point energy: 271.6 kcal/mol
Entropy at 298.15 K (vibrations below 60 cm^-1 counted as 60): 670.2 J/(mol K)
Rotational constants (GHz): 0.387, 0.160, 0.141

50
CC[Si](C)(C)[C@@H]1CN[C@@H]2CN[C@H](CC(=O)c3ccccc3)[C@H]12
H 0.47 -3.23 -1.46
N -1.94 1.18 1.79
H 1.99 0.40 0.75
H -1.36 1.34 -2.32
H -2.02 -0.10 0.11
H -0.57 1.76 -0.21
N 1.35 2.17 1.66
C -0.71 1.75 -3.08
C 0.61 2.06 -2.77
H 0.88 -2.49 3.70
H -1.02 -1.34 2.67
H -0.52 3.23 1.52
H 2.46 2.83 -3.51
C 0.08 2.64 2.22
H -1.22 -4.68 0.49
H 0.43 -4.14 3.30
C 1.06 0.93 0.95
C -0.75 -0.91 1.69
C 1.38 -3.07 1.66
H 2.11 -3.74 3.61
C 0.27 -2.24 -1.04
H 0.93 -0.09 2.80
H -0.77 2.67 -6.34
H 1.74 -3.96 1.14
C -2.00 -0.18 1.20
C 1.44 2.59 -3.76
C 1.19 1.84 -1.41
H -0.55 -1.80 -1.61
O 2.33 2.18 -1.16
C 0.94 2.81 -5.04
H 1.59 3.22 -5.81
C 0.23 0.22 2.02
C -1.53 -3.72 0.91
C -1.21 1.97 -4.36
H -2.24 1.73 -4.59
H -2.92 -0.70 1.49
H -0.86 1.24 3.62
C 1.19 -3.37 3.15
C -0.38 2.50 -5.34
H 2.17 -2.32 1.54
H 1.80 2.85 1.06
Si -0.15 -2.45 0.78
C 0.33 1.16 -0.37
C -0.69 1.34 2.54
H -0.02 0.22 -0.80
H 0.26 3.24 3.11
H -2.74 1.34 2.39
H -2.41 -3.39 0.36
H -1.82 -3.89 1.94
H 1.16 -1.63 -1.19

**CC[Si](C)(C)N1C[C@@H](C(=O)O)[C@@H]2OCCCC[C@@H]21, C13H25NO3Si**

Harmonic vibrations (cm^-1): 25, 28, 41, 59, 76, 94, 106, 127, 136, 151, 160, 170, 199, 200, 218, 228, 244, 247, 257, 310, 321, 338, 357, 375, 430, 442, 466, 515, 563, 599, 626, 630, 660, 679, 686, 702, 746, 763, 795, 803, 811, 837, 856, 865, 872, 902, 931, 959, 974, 981, 991, 1013, 1044, 1048, 1055, 1078, 1104, 1117, 1136, 1162, 1168, 1176, 1181, 1203, 1236, 1255, 1265, 1274, 1282, 1286, 1288, 1291, 1298, 1322, 1339, 1350, 1352, 1376, 1387, 1393, 1403, 1406, 1416, 1419, 1449, 1455, 1459, 1463, 1467, 1472, 1478, 1488, 1495, 1507, 1512, 1513, 1533, 1812, 2966, 2981, 3006, 3009, 3011, 3017, 3021, 3026, 3030, 3032, 3044, 3056, 3068, 3070, 3080, 3088, 3097, 3102, 3103, 3104, 3105, 3106, 3106, 3116, 3763
Zero-point energy: 234.3 kcal/mol
Entropy at 298.15 K (vibrations below 60 cm^-1 counted as 60): 619.8 J/(mol K)
Rotational constants (GHz): 0.447, 0.298, 0.216

43
CC[Si](C)(C)N1C[C@@H](C(=O)O)[C@@H]2OCCCC[C@@H]21
H -1.73 1.90 3.54
H 0.14 -2.93 1.05
C -1.32 1.29 -0.03
C -2.23 1.04 3.09
H 0.06 -3.49 -2.54
C 3.70 -0.96 -0.96
C -0.27 -2.51 -2.19
C 2.62 -1.59 -1.84
O -1.59 2.88 -2.51
C -0.13 0.11 1.92
H -0.40 -1.88 -3.07
H -1.25 -2.64 -1.72
H 0.35 1.08 2.08
H 4.64 -0.85 -1.49
N 0.47 -0.19 -0.48
H -3.62 2.25 1.98
O -0.13 4.27 -1.54
H 3.40 0.03 -0.61
C -0.62 0.01 0.48
C -1.24 -0.11 2.95
Si 0.96 -1.77 -0.99
H 1.56 1.18 -1.68
H -3.03 0.75 3.78
H -0.79 -0.30 3.92
C 1.09 -2.88 0.50
H 1.86 -2.55 1.19
H 2.48 -1.00 -2.75
C -2.85 1.50 1.79
H -3.32 0.67 1.25
H 0.43 2.52 0.01
C 0.53 0.91 -1.44
H 1.33 -3.90 0.19
C -0.74 3.08 -1.69
C -0.21 2.04 -0.73
H 3.89 -1.56 -0.07
H -1.78 -1.02 2.68
H 0.64 -0.65 2.05
H -1.33 -0.83 0.43
H 2.94 -2.58 -2.18
H 0.01 0.69 -2.38
O -1.87 2.12 0.96
H -0.53 4.86 -2.19
H -2.09 1.02 -0.76

**CC[Si](C)(C)N1C[C@@H](C(=O)O)[C@@H]2OCCCC[C@H]21, C13H25NO3Si**

Harmonic vibrations (cm^-1): 21, 26, 28, 70, 81, 88, 98, 110, 131, 152, 159, 173, 180, 198, 210, 213, 218, 249, 263, 290, 311, 345, 357, 380, 403, 448, 464, 518, 543, 609, 615, 626, 652, 657, 687, 702, 750, 765, 779, 796, 798, 832, 846, 858, 896, 916, 935, 970, 975, 980, 989, 1024, 1042, 1044, 1084, 1100, 1114, 1122, 1130, 1167, 1170, 1179, 1192, 1220, 1228, 1247, 1264, 1270, 1272, 1287, 1290, 1293, 1300, 1309, 1320, 1343, 1369, 1374, 1379, 1398, 1408, 1413, 1414, 1424, 1453, 1456, 1461, 1462, 1468, 1475, 1489, 1494, 1503, 1508, 1514, 1518, 1536, 1812, 2944, 2990, 3014, 3016, 3021, 3024, 3026, 3029, 3030, 3031, 3038, 3055, 3069, 3074, 3079, 3080, 3093, 3097, 3100, 3103, 3103, 3107, 3113, 3115, 3767
Zero-point energy: 234.2 kcal/mol
Entropy at 298.15 K (vibrations below 60 cm^-1 counted as 60): 623.6 J/(mol K)
Rotational constants (GHz): 0.467, 0.293, 0.218

43
CC[Si](C)(C)N1C[C@@H](C(=O)O)[C@@H]2OCCCC[C@H]21
H 1.69 -0.89 -1.29
H -1.44 -3.81 -1.63
H 2.11 0.40 0.87
H -0.10 -2.76 -2.08
H 0.99 1.63 5.02
C -3.43 0.37 -0.94
H 0.41 -1.17 2.25
H 3.56 0.53 -0.86
C 1.23 1.04 0.72
C 3.15 1.44 -1.31
C 1.95 1.06 -2.19
C -0.70 -3.10 -1.24
C 1.16 1.10 3.24
O 1.61 2.36 0.42
H -0.36 1.26 -0.66
C 0.31 0.45 -0.34
H -3.27 -1.47 -2.08
H -3.16 -1.63 1.55
H -2.78 1.07 -0.41
O 2.31 0.77 3.39
C -0.26 -0.42 1.82
C 0.37 0.97 1.97
H 3.95 1.85 -1.93
H -1.21 -0.48 2.35
Si -1.54 -1.69 -0.35
O 0.42 1.61 4.24
H 3.67 2.45 0.52
C -2.59 -2.40 1.02
H -1.99 -2.93 1.76
H -0.39 1.74 1.93
H -4.14 -0.03 -0.21
H -4.00 0.93 -1.68
H 1.35 1.95 -2.40
C 1.07 -0.03 -1.57
C 2.87 2.48 -0.23
H 2.85 3.48 -0.67
H -1.97 -0.35 -2.37
C -2.61 -0.76 -1.58
N -0.42 -0.59 0.38
H -0.04 -3.65 -0.56
H -3.31 -3.11 0.61
H 0.36 -0.38 -2.33
H 2.32 0.70 -3.15